Bond dissociation enthalpy by substituent, computed (isolated molecules, 298.15 K, from a machine-learned potential, ±0.5 kcal/mol):

| substituent | molecule | product | bond dissociation enthalpy (kcal/mol) |
| --- | --- | --- | --- |
| hydroxy | NC(=O)CSCO | NC(=O)[CH]SCO + [H] | 85.7 |
| acetamido | CC(=O)NCSCC(N)=O | CC(=O)NCS[CH]C(N)=O + [H] | 86.2 |
| carboxy | NC(=O)CSCC(=O)O | NC(=O)[CH]SCC(=O)O + [H] | 87.2 |
| tert-butyl | CC(C)(C)CSCC(N)=O | CC(C)(C)CS[CH]C(N)=O + [H] | 88.4 |
| methyl | CCSCC(N)=O | CCS[CH]C(N)=O + [H] | 88.5 |
| cyano | N#CCSCC(N)=O | N#CCS[CH]C(N)=O + [H] | 88.6 |
| amino | NCSCC(N)=O | NCS[CH]C(N)=O + [H] | 88.6 |
| ethyl | CCCSCC(N)=O | CCCS[CH]C(N)=O + [H] | 88.8 |
| aminomethyl | NCCSCC(N)=O | NCCS[CH]C(N)=O + [H] | 88.8 |
| methylthio | CSCSCC(N)=O | CSCS[CH]C(N)=O + [H] | 88.9 |
| H | CSCC(N)=O | CS[CH]C(N)=O + [H] | 89.0 |
| isopropyl | CC(C)CSCC(N)=O | CC(C)CS[CH]C(N)=O + [H] | 89.4 |
| benzyl | NC(=O)CSCCc1ccccc1 | NC(=O)[CH]SCCc1ccccc1 + [H] | 89.8 |
| acetyl | CC(=O)CSCC(N)=O | CC(=O)CS[CH]C(N)=O + [H] | 89.9 |
| methoxy | COCSCC(N)=O | COCS[CH]C(N)=O + [H] | 89.9 |
| cyclopropyl | NC(=O)CSCC1CC1 | NC(=O)[CH]SCC1CC1 + [H] | 90.0 |
| ethynyl | C#CCSCC(N)=O | C#CCS[CH]C(N)=O + [H] | 90.0 |
| bromo | NC(=O)CSCBr | NC(=O)[CH]SCBr + [H] | 90.0 |
| trifluoromethyl | NC(=O)CSCC(F)(F)F | NC(=O)[CH]SCC(F)(F)F + [H] | 90.1 |
| dimethylamino | CN(C)CSCC(N)=O | CN(C)CS[CH]C(N)=O + [H] | 90.1 |
| mercapto | NC(=O)CSCS | NC(=O)[CH]SCS + [H] | 90.1 |
| phenyl | NC(=O)CSCc1ccccc1 | NC(=O)[CH]SCc1ccccc1 + [H] | 90.2 |
| chloro | NC(=O)CSCCl | NC(=O)[CH]SCCl + [H] | 90.2 |
| fluoro | NC(=O)CSCF | NC(=O)[CH]SCF + [H] | 90.8 |
| vinyl | C=CCSCC(N)=O | C=CCS[CH]C(N)=O + [H] | 91.1 |
| formyl | NC(=O)CSCC=O | NC(=O)[CH]SCC=O + [H] | 91.3 |
| hydroxymethyl | NC(=O)CSCCO | NC(=O)[CH]SCCO + [H] | 91.6 |
| acetoxy | CC(=O)OCSCC(N)=O | CC(=O)OCS[CH]C(N)=O + [H] | 91.6 |
| carbamoyl | NC(=O)CSCC(N)=O | NC(=O)[CH]SCC(N)=O + [H] | 91.8 |
| methoxycarbonyl | COC(=O)CSCC(N)=O | COC(=O)CS[CH]C(N)=O + [H] | 92.0 |
| nitro | NC(=O)CSC[N+](=O)[O-] | NC(=O)[CH]SC[N+](=O)[O-] + [H] | 92.2 |
| methylsulfonyl | CS(=O)(=O)CSCC(N)=O | CS(=O)(=O)CS[CH]C(N)=O + [H] | 93.4 |